Computed bond dissociation enthalpies (gas phase, 298.15 K, some bonds left out, ±2 kJ/mol)

**CC(=O)NC1CCCCC1C(F)(F)F**

{"bond": "C-C", "radicals_formed": "[CH3] + O=[C]NC1CCCCC1C(F)(F)F", "bond_dissociation_enthalpy_kj_per_mol": 371}
{"bond": "C-H", "radicals_formed": "CC(=O)N[C]1CCCCC1C(F)(F)F + [H]", "bond_dissociation_enthalpy_kj_per_mol": 395}
{"bond": "C-N", "radicals_formed": "CC([NH])=O + FC(F)(F)C1[CH]CCCC1", "bond_dissociation_enthalpy_kj_per_mol": 396}
{"bond": "C-N", "radicals_formed": "C[C]=O + [NH]C1CCCCC1C(F)(F)F", "bond_dissociation_enthalpy_kj_per_mol": 405}
{"bond": "C-H", "radicals_formed": "[CH2]C(=O)NC1CCCCC1C(F)(F)F + [H]", "bond_dissociation_enthalpy_kj_per_mol": 412}
{"bond": "C-C", "radicals_formed": "CC(=O)NC1[CH]CCCC1 + F[C](F)F", "bond_dissociation_enthalpy_kj_per_mol": 413}
{"bond": "C-H", "radicals_formed": "CC(=O)NC1CC[CH]CC1C(F)(F)F + [H]", "bond_dissociation_enthalpy_kj_per_mol": 415}
{"bond": "C-H", "radicals_formed": "CC(=O)NC1C[CH]CCC1C(F)(F)F + [H]", "bond_dissociation_enthalpy_kj_per_mol": 415}
{"bond": "C-H", "radicals_formed": "CC(=O)NC1CCC[CH]C1C(F)(F)F + [H]", "bond_dissociation_enthalpy_kj_per_mol": 416}
{"bond": "C-H", "radicals_formed": "CC(=O)NC1CCCC[C]1C(F)(F)F + [H]", "bond_dissociation_enthalpy_kj_per_mol": 419}
{"bond": "C-H", "radicals_formed": "CC(=O)NC1[CH]CCCC1C(F)(F)F + [H]", "bond_dissociation_enthalpy_kj_per_mol": 420}
{"bond": "N-H", "radicals_formed": "CC(=O)[N]C1CCCCC1C(F)(F)F + [H]", "bond_dissociation_enthalpy_kj_per_mol": 444}
{"bond": "C-F", "radicals_formed": "CC(=O)NC1CCCCC1[C](F)F + [F]", "bond_dissociation_enthalpy_kj_per_mol": 529}

**C#CC1CC(N)OC1=O**

{"bond": "C-H", "radicals_formed": "C#C[C]1CC(N)OC1=O + [H]", "bond_dissociation_enthalpy_kj_per_mol": 350}
{"bond": "C-N", "radicals_formed": "C#CC1C[CH]OC1=O + [NH2]", "bond_dissociation_enthalpy_kj_per_mol": 385}
{"bond": "C-H", "radicals_formed": "C#CC1C[C](N)OC1=O + [H]", "bond_dissociation_enthalpy_kj_per_mol": 406}
{"bond": "C-H", "radicals_formed": "C#CC1[CH]C(N)OC1=O + [H]", "bond_dissociation_enthalpy_kj_per_mol": 423}
{"bond": "N-H", "radicals_formed": "C#CC1CC([NH])OC1=O + [H]", "bond_dissociation_enthalpy_kj_per_mol": 437}
{"bond": "C-C", "radicals_formed": "[C]#C + NC1C[CH]C(=O)O1", "bond_dissociation_enthalpy_kj_per_mol": 490}
{"bond": "C-H", "radicals_formed": "[C]#CC1CC(N)OC1=O + [H]", "bond_dissociation_enthalpy_kj_per_mol": 560}

**CN(C)C(O)C(=O)OCS(C)(=O)=O**

{"bond": "C-S", "radicals_formed": "[CH2]OC(=O)C(O)N(C)C + C[S](=O)=O", "bond_dissociation_enthalpy_kj_per_mol": 285}
{"bond": "C-N", "radicals_formed": "C[N]C + CS(=O)(=O)COC(=O)[CH]O", "bond_dissociation_enthalpy_kj_per_mol": 290}
{"bond": "C-S", "radicals_formed": "CN(C)C(O)C(=O)OC[S](=O)=O + [CH3]", "bond_dissociation_enthalpy_kj_per_mol": 307}
{"bond": "C-O", "radicals_formed": "CN(C)[CH]C(=O)OCS(C)(=O)=O + [OH]", "bond_dissociation_enthalpy_kj_per_mol": 334}
{"bond": "C-H", "radicals_formed": "CN(C)[C](O)C(=O)OCS(C)(=O)=O + [H]", "bond_dissociation_enthalpy_kj_per_mol": 335}
{"bond": "C-N", "radicals_formed": "[CH3] + C[N]C(O)C(=O)OCS(C)(=O)=O", "bond_dissociation_enthalpy_kj_per_mol": 342}
{"bond": "C-C", "radicals_formed": "CN(C)[CH]O + CS(=O)(=O)CO[C]=O", "bond_dissociation_enthalpy_kj_per_mol": 375}
{"bond": "C-H", "radicals_formed": "[CH2]N(C)C(O)C(=O)OCS(C)(=O)=O + [H]", "bond_dissociation_enthalpy_kj_per_mol": 395}
{"bond": "C-H", "radicals_formed": "CN(C)C(O)C(=O)O[CH]S(C)(=O)=O + [H]", "bond_dissociation_enthalpy_kj_per_mol": 424}
{"bond": "C-O", "radicals_formed": "CN(C)C(O)[C]=O + CS(=O)(=O)C[O]", "bond_dissociation_enthalpy_kj_per_mol": 425}
{"bond": "C-H", "radicals_formed": "[CH2]S(=O)(=O)COC(=O)C(O)N(C)C + [H]", "bond_dissociation_enthalpy_kj_per_mol": 439}
{"bond": "O-H", "radicals_formed": "CN(C)C([O])C(=O)OCS(C)(=O)=O + [H]", "bond_dissociation_enthalpy_kj_per_mol": 466}